**Calculated bond lengths and angles (gas phase, atoms numbered as in the SMILES, hydrogens last)**

NC(=O)COC(=O)[C@H](N)[N+](=O)[O-]

bond	length (Å)
N1-C2	1.347
C2=O3	1.215
C2-C4	1.519
C4-O5	1.438
O5-C6	1.332
C6=O7	1.199
C6-C8	1.521
C8-N9	1.399
C8-N10	1.562
N10=O11	1.210
N10-O12	1.224

angle	value (degrees)
N1-C2-O3	124.8
N1-C2-C4	116.9
O3-C2-C4	118.3
C2-C4-O5	114.0
C4-O5-C6	115.8
O5-C6-O7	126.4
O5-C6-C8	111.4
O7-C6-C8	122.2
C6-C8-N9	110.1
C6-C8-N10	105.2
N9-C8-N10	114.1
C8-N10-O11	117.6
C8-N10-O12	116.5
O11-N10-O12	125.8

CC(C)c1cc(C=O)ccn1

bond	length (Å)
C1-C2	1.526
C2-C3	1.527
C2-C4	1.508
C4:C5	1.391
C5:C6	1.391
C6-C7	1.483
C7=O8	1.208
C6:C9	1.388
C9:C10	1.391
C10:N11	1.332
N11:C4	1.343

angle	value (degrees)
C1-C2-C3	110.8
C1-C2-C4	110.6
C3-C2-C4	110.4
C2-C4-C5	121.4
C2-C4-N11	116.5
C5-C4-N11	122.1
C4-C5-C6	119.1
C5-C6-C7	121.0
C5-C6-C9	118.9
C7-C6-C9	120.1
C6-C7-O8	123.9
C6-C9-C10	118.1
C9-C10-N11	123.5
C10-N11-C4	118.4

C[C@H](c1ncn[nH]1)c1nncs1

bond	length (Å)
C1-C2	1.537
C2-C3	1.497
C3:N4	1.322
N4:C5	1.360
C5:N6	1.320
N6:N7	1.351
C2-C8	1.501
C8:N9	1.302
N9:N10	1.368
N10:C11	1.298
C11:S12	1.716
N7:C3	1.341
S12:C8	1.723

angle	value (degrees)
C1-C2-C3	110.4
C1-C2-C8	110.0
C3-C2-C8	113.1
C2-C3-N4	123.9
C2-C3-N7	126.1
N4-C3-N7	109.9
C3-N4-C5	102.5
N4-C5-N6	115.2
C5-N6-N7	101.9
N6-N7-C3	110.5
C2-C8-N9	124.0
C2-C8-S12	122.5
N9-C8-S12	113.4
C8-N9-N10	113.3

CN(C)[C@@H]1CC[C@@H](c2ccc(F)cc2)CC1

bond	length (Å)
C1-N2	1.455
N2-C3	1.455
N2-C4	1.467
C4-C5	1.528
C5-C6	1.525
C6-C7	1.527
C7-C8	1.507
C8:C9	1.394
C9:C10	1.392
C10:C11	1.381
C11-F12	1.345
C11:C13	1.383
C13:C14	1.389
C7-C15	1.527
C15-C16	1.525
C16-C4	1.528
C14:C8	1.397

angle	value (degrees)
C1-N2-C3	108.4
C1-N2-C4	111.8
C3-N2-C4	111.7
N2-C4-C5	110.9
N2-C4-C16	110.9
C5-C4-C16	109.4
C4-C5-C6	112.5
C5-C6-C7	111.7
C6-C7-C8	112.5
C6-C7-C15	108.9
C8-C7-C15	112.2
C7-C8-C9	120.7
C7-C8-C14	121.2
C9-C8-C14	118.1

CS(=O)(=O)CCOc1ccccc1

bond	length (Å)
C1-S2	1.764
S2=O3	1.435
S2=O4	1.434
S2-C5	1.783
C5-C6	1.510
C6-O7	1.418
O7-C8	1.367
C8:C9	1.395
C9:C10	1.385
C10:C11	1.394
C11:C12	1.386
C12:C13	1.395
C13:C8	1.391

angle	value (degrees)
C1-S2-O3	108.2
C1-S2-O4	107.9
C1-S2-C5	105.7
O3-S2-O4	120.2
O3-S2-C5	107.4
O4-S2-C5	106.6
S2-C5-C6	114.3
C5-C6-O7	107.4
C6-O7-C8	117.2
O7-C8-C9	115.5
O7-C8-C13	124.2
C9-C8-C13	120.3
C8-C9-C10	119.8
C9-C10-C11	120.5